Computed vibrations of C[Si](C)(C)/C=C\C=C\c1cccs1, C11H16SSi (gas phase, harmonic)

Frequencies (harmonic, cm-1): 27, 31, 41, 84, 114, 133, 152, 161, 169, 173, 176, 216, 216, 235, 287, 305, 393, 420, 512, 551, 582, 618, 635, 678, 694, 700, 706, 707, 715, 716, 767, 781, 786, 830, 864, 865, 872, 874, 880, 915, 962, 1020, 1062, 1087, 1099, 1204, 1239, 1259, 1288, 1290, 1295, 1301, 1331, 1378, 1409, 1457, 1460, 1460, 1469, 1470, 1471, 1477, 1553, 1609, 1669, 3026, 3026, 3027, 3107, 3108, 3108, 3110, 3111, 3114, 3114, 3131, 3149, 3158, 3209, 3225, 3255
Zero-point energy: 147.1 kcal/mol
Entropy at 298.15 K (vibrations below 60 cm^-1 counted as 60): 535.3 J/(mol K)
Rotational constants (GHz): 1.473, 0.253, 0.232